Isomers, calculated (gas phase, 298.15 K)

C13H19N5O4S (±0.3 kcal/mol):

isomer	ΔH relative to the lowest isomer listed (kcal/mol)
COC(=O)N[C@]1(/C=N/O)OC[C@H]([C@H](c2cccnn2)N(C)C)S1	0.0
COC(=O)N[C@]1(/C=N/O)OC[C@@H]([C@@H](c2cccnn2)N(C)C)S1	0.2
COC(=O)N[C@]1(/C=N/O)OC[C@@H]([C@H](c2cccnn2)N(C)C)S1	2.0
COC(=O)N[C@]1(/C=N/O)OC[C@H]([C@@H](c2cccnn2)N(C)C)S1	3.1

C8H9NO2 (±0.2 kcal/mol):

isomer	ΔH relative to the lowest isomer listed (kcal/mol)
C=CC/C(=N/O)c1ccco1	0.0
C=CC/C(=N\O)c1ccco1	0.7

C15H28N2O (±0.3 kcal/mol):

isomer	ΔH relative to the lowest isomer listed (kcal/mol)
O[C@H]([C@H]1CCCCCN1)[C@@]12CCCC[C@H]1NCC2	0.0
O[C@H]([C@H]1CCCCCN1)[C@]12CCCC[C@H]1NCC2	0.5
O[C@H]([C@H]1CCCCCN1)[C@@]12CCCC[C@@H]1NCC2	0.9
O[C@H]([C@H]1CCCCCN1)[C@]12CCCC[C@@H]1NCC2	3.7

C13H16N2 (±0.7 kcal/mol):

isomer	ΔH relative to the lowest isomer listed (kcal/mol)
CCCN(C)/C=C/c1ccc(C#N)cc1	0.0
Cc1ccc(CN(C)/C=C/CC#N)cc1	3.9
CC/C=C/N(C)Cc1ccc(C#N)cc1	5.2
CN(/C=C/Cc1ccccc1)CCC#N	6.6
C=CC(C=C)N/C=C\c1ccc(N)cc1	21.4